Computed tautomers (isolated molecules, 298.15 K, from a machine-learned potential, ±1.7 kJ/mol)

{"tautomer_a": "C=CC=CC(=O)C(=N)O", "tautomer_b": "C=CC=CC(=O)C(N)=O", "delta_h_a_to_b_kj_per_mol": -45, "delta_g_a_to_b_kj_per_mol": -48, "b_at_equilibrium": ">99"}